Electron affinities of radicals (computed, isolated molecules, 298.15 K, ±0.4 kcal/mol):

| radical | anion | electron affinity (kcal/mol) |
| --- | --- | --- |
| CN=C([NH])COc1ccccc1 | CN=C([NH-])COc1ccccc1 | 53.9 |
| CN=C(N)C[O] | CN=C(N)C[O-] | 54.1 |
| CN=C([NH])CO | CN=C([NH-])CO | 56.9 |
| CN=C([S])CC1CO1 | CN=C([S-])CC1CO1 | 68.8 |
| CN=C([O])CCO | CN=C([O-])CCO | 70.2 |